## Reaction enthalpies from bond strengths, computed (isolated molecules, 298.15 K, bond dissociation enthalpies in kJ/mol, ±2 kJ/mol)

COCC(=O)OCSC + ClCl → Cl + CSCOC(=O)COCCl: ΔH -134.1 kJ/mol
  broken: H-C in COCC(=O)OCSC 405.6, Cl-Cl in ClCl 242.0
  formed: H-Cl in Cl 431.1, C-Cl in CSCOC(=O)COCCl 350.6